Geometry (calculated, isolated molecules, Å, at the energy minimum)

CCCc1ccnc(CCc2c(F)cc(O)cc2OC)c1, C17H20FNO2

41
C17H20FNO2
F -2.46 3.81 -0.85
H -0.15 3.63 0.04
H -1.18 -1.86 1.04
H 0.29 -1.57 1.99
H -5.95 0.92 0.39
C 3.16 -2.32 0.73
C -2.95 0.21 1.02
C -0.71 -1.21 1.78
H 4.03 -2.94 0.97
H 3.07 -1.42 2.70
N -0.41 -0.01 -2.03
C -1.68 0.74 0.84
H 2.66 0.75 -0.88
C -0.11 2.55 -0.04
O -0.55 0.10 1.26
H -3.12 -0.74 1.50
C 3.24 -1.93 -0.76
C -1.47 1.98 0.21
H 0.93 -3.08 -1.72
C -0.27 -1.33 -2.06
C 0.89 -2.00 -1.67
C 0.43 2.19 -1.44
H 0.58 2.18 0.71
H 2.26 -0.47 1.44
H 3.41 -2.83 -1.35
C -3.90 2.14 -0.07
H -1.12 -1.89 -2.43
H -4.74 2.71 -0.44
O -5.28 0.35 0.76
H 4.09 -1.27 -0.91
H 1.37 2.71 -1.60
H -0.28 2.53 -2.20
H 2.28 -2.94 0.88
C 1.98 -1.26 -1.23
C 0.63 0.71 -1.59
C 1.84 0.12 -1.21
C -4.05 0.92 0.56
H -1.30 -1.20 2.70
H 4.02 -0.50 1.53
C -2.61 2.62 -0.22
C 3.12 -1.11 1.65

Rotational constants (GHz): 0.548, 0.204, 0.184

Nc1ccc(C[C@H](CC=O)[N+](=O)[O-])cc1, C10H12N2O3

27
C10H12N2O3
C 0.78 1.98 -1.68
H -1.24 2.47 -4.20
C -1.48 1.22 -1.95
H 1.66 2.47 -2.08
O -0.15 -2.14 3.55
C 0.54 -0.94 1.65
H 1.67 1.63 0.23
H 0.48 -4.20 0.39
C 0.89 -3.30 0.87
O 1.43 -0.68 3.78
H -2.35 0.26 -0.25
O 1.98 -3.31 1.37
C -0.34 0.87 0.16
H -1.00 -2.38 1.21
H 0.11 1.07 2.25
H -0.13 -1.78 -0.19
C -0.35 1.84 -2.49
H -1.32 0.10 1.90
H -2.37 1.10 -2.56
C -1.47 0.74 -0.65
H 0.32 3.00 -4.01
C -0.01 -2.09 0.86
N -0.34 2.26 -3.82
N 0.63 -1.30 3.11
C -0.31 0.33 1.56
H 1.57 -0.73 1.37
C 0.78 1.50 -0.38

Rotational constants (GHz): 1.266, 0.291, 0.274

CON1CC[C@H](N)CC1=O, C6H12N2O2

22
C6H12N2O2
C 1.59 -0.55 -0.19
C 1.27 0.37 -1.36
C 0.35 1.48 -0.86
H 2.20 0.81 -1.72
H 0.09 2.16 -1.67
H -1.62 0.39 3.03
H 2.22 -0.03 0.53
C -0.93 0.91 -0.27
C -1.77 -0.62 2.66
H 0.40 0.16 -3.20
H 1.12 -1.20 -2.67
N 0.57 -0.41 -2.38
O -1.82 -0.63 1.23
H 0.88 2.06 -0.10
H -1.50 1.68 0.23
N -0.63 -0.11 0.72
H -2.74 -1.00 2.98
H 2.14 -1.44 -0.52
H -1.54 0.47 -1.06
O 0.33 -2.15 1.06
C 0.37 -1.06 0.55
H -0.98 -1.28 3.01

Rotational constants (GHz): 2.361, 1.048, 0.852

NCOB(O)[C@H]1[C@H](Br)[C@@H](F)OC[C@H]1NC(=O)Nc1ncncc1F, C11H15BBrF2N5O4

39
C11H15BBrF2N5O4
N -2.55 2.46 -0.64
C -0.10 -1.17 1.74
C 3.38 0.56 -1.80
H 0.41 -3.07 2.60
C 0.88 -2.29 2.00
H -0.37 -1.74 -1.04
N 0.95 2.07 0.30
H -3.90 0.36 1.41
H 3.74 -0.44 -2.00
H -0.13 -4.28 0.65
N 0.62 -0.12 1.02
H 1.35 -0.37 0.36
H -1.78 -2.46 1.58
N 2.41 0.66 -0.88
C 0.29 -3.45 0.06
C 1.94 1.87 -0.62
H -4.05 1.06 -0.43
H -0.46 -0.75 2.68
C -0.77 -2.44 -0.30
H -3.25 1.08 -2.00
H -1.73 2.63 -1.21
B -2.36 -0.59 0.62
O -3.32 -0.39 1.56
H 1.77 -1.94 2.51
C 3.47 2.78 -2.22
C 0.22 1.15 1.09
C -1.30 -1.72 0.94
H 3.89 3.62 -2.75
C -3.09 1.17 -0.93
H 0.65 3.02 0.45
O 1.33 -2.83 0.76
H -2.26 2.52 0.33
N 3.94 1.55 -2.49
O -2.23 0.08 -0.56
F 0.87 -3.97 -1.05
Br -2.23 -3.37 -1.20
O -0.70 1.58 1.77
F 2.00 4.19 -1.02
C 2.48 2.97 -1.29

Rotational constants (GHz): 0.275, 0.136, 0.115

NCOB(O)[C@H]1[C@@H](Br)[C@H](F)OC[C@H]1NC(=O)Nc1ncncc1F, C11H15BBrF2N5O4

39
C11H15BBrF2N5O4
C -1.24 3.31 -1.52
C 1.01 -5.12 -2.84
O -1.08 -2.02 -1.08
C 0.27 2.46 4.02
H -2.01 0.30 -2.44
N 1.10 1.29 4.28
H 1.17 1.12 5.28
H -3.06 1.39 -1.51
N -0.09 -0.01 -0.67
Br 1.33 2.95 -0.43
N 2.37 -3.79 -0.91
H -1.99 -0.10 0.06
C -1.36 0.65 -0.41
O -1.32 2.19 -2.31
N 1.21 -1.82 -1.25
H -0.10 0.16 3.21
F -2.52 3.80 -1.26
H 0.47 -5.65 -3.62
C 2.59 -5.06 -1.24
C -0.09 -1.33 -1.01
H 1.92 -1.46 -0.63
H -0.71 4.06 -2.10
C 1.42 -3.15 -1.57
C -0.61 3.07 -0.16
C 0.72 -3.80 -2.60
C -2.03 1.09 -1.70
H -0.63 2.35 4.62
H 3.38 -5.57 -0.69
H 0.69 0.55 -0.95
H 2.04 1.43 3.92
H 0.76 3.40 4.28
H -0.72 3.95 0.46
H -2.23 2.16 0.76
F -0.14 -3.15 -3.37
O -0.06 2.56 2.66
B -0.57 1.50 1.94
O -0.63 0.23 2.41
N 1.95 -5.78 -2.15
C -1.20 1.84 0.53

Rotational constants (GHz): 0.291, 0.109, 0.095

COC(=O)COC(=S)CCl, C5H7ClO3S

17
C5H7ClO3S
O -0.12 -0.85 1.30
C 2.27 -0.53 2.39
O 2.05 -0.32 0.99
H 1.16 -1.16 -1.41
C 0.70 -0.31 -0.91
C -2.78 0.60 -1.54
H -3.19 -0.31 -1.12
H 1.21 0.61 -1.18
O -0.65 -0.30 -1.33
H 2.02 -1.56 2.66
H -3.38 1.46 -1.28
H 3.32 -0.34 2.56
S -0.85 2.14 -0.32
C -1.37 0.79 -1.07
C 0.79 -0.52 0.59
Cl -2.83 0.43 -3.32
H 1.65 0.15 2.97

Rotational constants (GHz): 2.308, 0.456, 0.422